Conformers (calculated, gas phase, atoms numbered as in the SMILES, hydrogens last, ±0.004 eV)

O=C(c1nc[nH]n1)[C@@H]1CC[C@@H]2OCC[C@H]21:

conformer: shape, ΔE (eV)
- 1: O1-C2-C3-N4 -176°; O1-C2-C8-C9 19°, 0.000
- 2: O1-C2-C3-N4 176°; O1-C2-C8-C9 110°, 0.011
- 3: O1-C2-C3-N4 179°; O1-C2-C8-C9 -123°, 0.071

O=C(c1nc[nH]n1)[C@@H]1CC[C@H]2OCC[C@H]21:

- 1: O1-C2-C3-N4 176°; O1-C2-C8-C9 99°, 0.000
- 2: O1-C2-C3-N4 -174°; O1-C2-C8-C9 6°, 0.015
- 3: O1-C2-C3-N4 178°; O1-C2-C8-C9 101°, 0.056
- 4: O1-C2-C3-N4 179°; O1-C2-C8-C9 35°, 0.060
- 5: O1-C2-C3-N4 -177°; O1-C2-C8-C9 33°, 0.092

O=C[C@@H]1CC[C@@H]([C@@H]2CO2)C1=O:

- 1: O1-C2-C3-C4 -2°; C5-C6-C7-C8 151°, 0.000
- 2: O1-C2-C3-C4 -7°; C5-C6-C7-C8 141°, 0.044
- 3: O1-C2-C3-C4 -4°; C5-C6-C7-C8 30°, 0.083
- 4: O1-C2-C3-C4 -2°; C5-C6-C7-C8 -84°, 0.111
- 5: O1-C2-C3-C4 -3°; C5-C6-C7-C8 -99°, 0.139